Bond dissociation enthalpy by substituent (computed, gas phase, 298.15 K, machine-learned potential, ±2 kJ/mol)

{"substituent": "dimethylamino", "molecule": "COc1ccccc1N(C)C", "product": "COc1[c]cccc1N(C)C + [H]", "bond_dissociation_enthalpy_kj_per_mol": 468}
{"substituent": "isopropyl", "molecule": "COc1ccccc1C(C)C", "product": "COc1[c]cccc1C(C)C + [H]", "bond_dissociation_enthalpy_kj_per_mol": 469}
{"substituent": "phenyl", "molecule": "COc1ccccc1-c1ccccc1", "product": "COc1[c]cccc1-c1ccccc1 + [H]", "bond_dissociation_enthalpy_kj_per_mol": 469}
{"substituent": "methoxycarbonyl", "molecule": "COC(=O)c1ccccc1OC", "product": "COC(=O)c1ccc[c]c1OC + [H]", "bond_dissociation_enthalpy_kj_per_mol": 469}
{"substituent": "aminomethyl", "molecule": "COc1ccccc1CN", "product": "COc1[c]cccc1CN + [H]", "bond_dissociation_enthalpy_kj_per_mol": 470}
{"substituent": "cyclopropyl", "molecule": "COc1ccccc1C1CC1", "product": "COc1[c]cccc1C1CC1 + [H]", "bond_dissociation_enthalpy_kj_per_mol": 470}
{"substituent": "benzyl", "molecule": "COc1ccccc1Cc1ccccc1", "product": "COc1[c]cccc1Cc1ccccc1 + [H]", "bond_dissociation_enthalpy_kj_per_mol": 470}
{"substituent": "methyl", "molecule": "COc1ccccc1C", "product": "COc1[c]cccc1C + [H]", "bond_dissociation_enthalpy_kj_per_mol": 470}
{"substituent": "vinyl", "molecule": "C=Cc1ccccc1OC", "product": "C=Cc1ccc[c]c1OC + [H]", "bond_dissociation_enthalpy_kj_per_mol": 470}
{"substituent": "bromo", "molecule": "COc1ccccc1Br", "product": "COc1[c]cccc1Br + [H]", "bond_dissociation_enthalpy_kj_per_mol": 470}
{"substituent": "amino", "molecule": "COc1ccccc1N", "product": "COc1[c]cccc1N + [H]", "bond_dissociation_enthalpy_kj_per_mol": 470}
{"substituent": "methoxy", "molecule": "COc1ccccc1OC", "product": "COc1[c]cccc1OC + [H]", "bond_dissociation_enthalpy_kj_per_mol": 470}
{"substituent": "carboxy", "molecule": "COc1ccccc1C(=O)O", "product": "COc1[c]cccc1C(=O)O + [H]", "bond_dissociation_enthalpy_kj_per_mol": 471}
{"substituent": "H", "molecule": "anisole (COc1ccccc1)", "product": "COc1[c]cccc1 + [H]", "bond_dissociation_enthalpy_kj_per_mol": 471}
{"substituent": "chloro", "molecule": "COc1ccccc1Cl", "product": "COc1[c]cccc1Cl + [H]", "bond_dissociation_enthalpy_kj_per_mol": 471}
{"substituent": "methylsulfonyl", "molecule": "COc1ccccc1S(C)(=O)=O", "product": "COc1[c]cccc1S(C)(=O)=O + [H]", "bond_dissociation_enthalpy_kj_per_mol": 471}
{"substituent": "ethynyl", "molecule": "C#Cc1ccccc1OC", "product": "C#Cc1ccc[c]c1OC + [H]", "bond_dissociation_enthalpy_kj_per_mol": 472}
{"substituent": "hydroxy", "molecule": "COc1ccccc1O", "product": "COc1[c]cccc1O + [H]", "bond_dissociation_enthalpy_kj_per_mol": 472}
{"substituent": "trifluoromethyl", "molecule": "COc1ccccc1C(F)(F)F", "product": "COc1[c]cccc1C(F)(F)F + [H]", "bond_dissociation_enthalpy_kj_per_mol": 473}
{"substituent": "cyano", "molecule": "COc1ccccc1C#N", "product": "COc1[c]cccc1C#N + [H]", "bond_dissociation_enthalpy_kj_per_mol": 474}

{"substituent": "cyclopropyl", "molecule": "Sc1ccc(C2CC2)s1", "product": "Sc1[c]cc(C2CC2)s1 + [H]", "bond_dissociation_enthalpy_kj_per_mol": 485}
{"substituent": "ethyl", "molecule": "CCc1ccc(S)s1", "product": "CCc1c[c]c(S)s1 + [H]", "bond_dissociation_enthalpy_kj_per_mol": 485}
{"substituent": "methyl", "molecule": "Cc1ccc(S)s1", "product": "Cc1c[c]c(S)s1 + [H]", "bond_dissociation_enthalpy_kj_per_mol": 485}
{"substituent": "benzyl", "molecule": "Sc1ccc(Cc2ccccc2)s1", "product": "Sc1[c]cc(Cc2ccccc2)s1 + [H]", "bond_dissociation_enthalpy_kj_per_mol": 485}
{"substituent": "acetamido", "molecule": "CC(=O)Nc1ccc(S)s1", "product": "CC(=O)Nc1c[c]c(S)s1 + [H]", "bond_dissociation_enthalpy_kj_per_mol": 486}
{"substituent": "phenyl", "molecule": "Sc1ccc(-c2ccccc2)s1", "product": "Sc1[c]cc(-c2ccccc2)s1 + [H]", "bond_dissociation_enthalpy_kj_per_mol": 486}
{"substituent": "4-chlorophenyl", "molecule": "Sc1ccc(-c2ccc(Cl)cc2)s1", "product": "Sc1[c]cc(-c2ccc(Cl)cc2)s1 + [H]", "bond_dissociation_enthalpy_kj_per_mol": 486}
{"substituent": "H", "molecule": "2-mercaptothiophene (Sc1cccs1)", "product": "Sc1[c]ccs1 + [H]", "bond_dissociation_enthalpy_kj_per_mol": 486}
{"substituent": "2-oxopropyl", "molecule": "CC(=O)Cc1ccc(S)s1", "product": "CC(=O)Cc1c[c]c(S)s1 + [H]", "bond_dissociation_enthalpy_kj_per_mol": 487}
{"substituent": "2-thienyl", "molecule": "Sc1ccc(-c2cccs2)s1", "product": "Sc1[c]cc(-c2cccs2)s1 + [H]", "bond_dissociation_enthalpy_kj_per_mol": 487}
{"substituent": "methylsulfonyl", "molecule": "CS(=O)(=O)c1ccc(S)s1", "product": "CS(=O)(=O)c1c[c]c(S)s1 + [H]", "bond_dissociation_enthalpy_kj_per_mol": 488}

{"substituent": "carbamoyl", "molecule": "NC(=O)c1cccc(C(F)(F)F)c1", "product": "NC(=O)c1[c]c(C(F)(F)F)ccc1 + [H]", "bond_dissociation_enthalpy_kj_per_mol": 470}
{"substituent": "dimethylamino", "molecule": "CN(C)c1cccc(C(F)(F)F)c1", "product": "CN(C)c1[c]c(C(F)(F)F)ccc1 + [H]", "bond_dissociation_enthalpy_kj_per_mol": 471}
{"substituent": "acetyl", "molecule": "CC(=O)c1cccc(C(F)(F)F)c1", "product": "CC(=O)c1[c]c(C(F)(F)F)ccc1 + [H]", "bond_dissociation_enthalpy_kj_per_mol": 474}
{"substituent": "methylthio", "molecule": "CSc1cccc(C(F)(F)F)c1", "product": "CSc1[c]c(C(F)(F)F)ccc1 + [H]", "bond_dissociation_enthalpy_kj_per_mol": 475}
{"substituent": "ethyl", "molecule": "CCc1cccc(C(F)(F)F)c1", "product": "CCc1[c]c(C(F)(F)F)ccc1 + [H]", "bond_dissociation_enthalpy_kj_per_mol": 476}
{"substituent": "aminomethyl", "molecule": "NCc1cccc(C(F)(F)F)c1", "product": "NCc1[c]c(C(F)(F)F)ccc1 + [H]", "bond_dissociation_enthalpy_kj_per_mol": 477}
{"substituent": "benzyl", "molecule": "FC(F)(F)c1cccc(Cc2ccccc2)c1", "product": "FC(F)(F)c1[c]c(Cc2ccccc2)ccc1 + [H]", "bond_dissociation_enthalpy_kj_per_mol": 477}
{"substituent": "H", "molecule": "trifluoromethylbenzene (FC(F)(F)c1ccccc1)", "product": "FC(F)(F)c1[c]cccc1 + [H]", "bond_dissociation_enthalpy_kj_per_mol": 477}
{"substituent": "hydroxymethyl", "molecule": "OCc1cccc(C(F)(F)F)c1", "product": "OCc1[c]c(C(F)(F)F)ccc1 + [H]", "bond_dissociation_enthalpy_kj_per_mol": 478}
{"substituent": "mercapto", "molecule": "FC(F)(F)c1cccc(S)c1", "product": "FC(F)(F)c1[c]c(S)ccc1 + [H]", "bond_dissociation_enthalpy_kj_per_mol": 478}
{"substituent": "acetamido", "molecule": "CC(=O)Nc1cccc(C(F)(F)F)c1", "product": "CC(=O)Nc1[c]c(C(F)(F)F)ccc1 + [H]", "bond_dissociation_enthalpy_kj_per_mol": 479}
{"substituent": "amino", "molecule": "Nc1cccc(C(F)(F)F)c1", "product": "Nc1[c]c(C(F)(F)F)ccc1 + [H]", "bond_dissociation_enthalpy_kj_per_mol": 480}
{"substituent": "acetoxy", "molecule": "CC(=O)Oc1cccc(C(F)(F)F)c1", "product": "CC(=O)Oc1[c]c(C(F)(F)F)ccc1 + [H]", "bond_dissociation_enthalpy_kj_per_mol": 480}
{"substituent": "hydroxy", "molecule": "Oc1cccc(C(F)(F)F)c1", "product": "Oc1[c]c(C(F)(F)F)ccc1 + [H]", "bond_dissociation_enthalpy_kj_per_mol": 481}
{"substituent": "formyl", "molecule": "O=Cc1cccc(C(F)(F)F)c1", "product": "O=Cc1[c]c(C(F)(F)F)ccc1 + [H]", "bond_dissociation_enthalpy_kj_per_mol": 481}
{"substituent": "methoxycarbonyl", "molecule": "COC(=O)c1cccc(C(F)(F)F)c1", "product": "COC(=O)c1[c]c(C(F)(F)F)ccc1 + [H]", "bond_dissociation_enthalpy_kj_per_mol": 482}
{"substituent": "carboxy", "molecule": "O=C(O)c1cccc(C(F)(F)F)c1", "product": "O=C(O)c1[c]c(C(F)(F)F)ccc1 + [H]", "bond_dissociation_enthalpy_kj_per_mol": 483}
{"substituent": "ethynyl", "molecule": "C#Cc1cccc(C(F)(F)F)c1", "product": "C#Cc1[c]c(C(F)(F)F)ccc1 + [H]", "bond_dissociation_enthalpy_kj_per_mol": 483}
{"substituent": "trifluoromethyl", "molecule": "FC(F)(F)c1cccc(C(F)(F)F)c1", "product": "FC(F)(F)c1[c]c(C(F)(F)F)ccc1 + [H]", "bond_dissociation_enthalpy_kj_per_mol": 484}
{"substituent": "nitro", "molecule": "O=[N+]([O-])c1cccc(C(F)(F)F)c1", "product": "O=[N+]([O-])c1[c]c(C(F)(F)F)ccc1 + [H]", "bond_dissociation_enthalpy_kj_per_mol": 490}